Proton affinities, computed (isolated molecules, 298.15 K, ±2 kJ/mol):

CCc1cc(F)nc(N(C)C)c1:

ion formed: atom | proton affinity (kJ/mol)
- CCc1cc(F)[nH+]c(N(C)C)c1: N | 946
- CCc1cc(F)nc([NH+](C)C)c1: N | 924

CC(=O)Nc1cccc(C=CCN)c1:

- CC(=O)Nc1cccc(C=CC[NH3+])c1: N | 997
- CC(=[OH+])Nc1cccc(C=CCN)c1: O | 912

CN(C)c1nc([N+](=O)[O-])co1:

- C[NH+](C)c1nc([N+](=O)[O-])co1: N | 823

O=C(OCS)c1cccc(-c2ccccc2)c1:

- [OH+]=C(OCS)c1cccc(-c2ccccc2)c1: O | 848
- O=C(OC[SH2+])c1cccc(-c2ccccc2)c1: S | 797
- O=C([OH+]CS)c1cccc(-c2ccccc2)c1: O | 769

OCn1ncc2c(OCCc3cncnc3)c3cnccc3nc21:

- OCn1ncc2c(OCCc3cncnc3)c3c[nH+]ccc3nc21: N | 974
- OCn1ncc2c(OCCc3cncnc3)c3cnccc3[nH+]c21: N | 951
- OCn1ncc2c(OCCc3cnc[nH+]c3)c3cnccc3nc21: N | 935
- OCn1[nH+]cc2c(OCCc3cncnc3)c3cnccc3nc21: N | 897
- OCn1ncc2c([OH+]CCc3cncnc3)c3cnccc3nc21: O | 746

N=Cc1ccc(N)cc1:

- Nc1ccc(C=[NH2+])cc1: N | 987
- N=Cc1ccc([NH3+])cc1: N | 872